# Reaction energies, calculated (isolated molecules, 298.15 K, ±3 kJ/mol)

reaction: type, heat of reaction (kJ/mol), Gibbs energy of reaction (kJ/mol)
O=C(O)CCCCCF + C = CC(=O)O + CCCCCF: exchange of groups with methane, 7.4, -4.2
O=C(O)CCCCCF + ClCl = O=C(O)CCCC(Cl)CF + Cl: chlorination of a saturated carbon, -131.5, -127.5
O=C(O)CCCCCF + ClCl = O=C(O)CCC(Cl)CCF + Cl: chlorination of a saturated carbon, -137.6, -134.3
O=C(O)CCCCCF + CN = CNC(=O)CCCCCF + O: condensation of the acid with methylamine, -28.5, -23.3
O=C(O)CCCCCF + C = CCCCCC(=O)O + CF: exchange of groups with methane, 22.2, 15.3
O=C(O)CCCCCF = CCCCCF + O=C=O: loss of carbon dioxide, -30.7, -75.6
O=C(O)CCCCCF + CO = COC(=O)CCCCCF + O: esterification with methanol, -22.6, -16.0
O=CCCCCCC=O + OO = O=CCCCCCC(=O)O + O: oxidation of the C(=O)-H group with hydrogen peroxide, -368.4, -362.4
O=CCCCCCC=O + CN = CN=CCCCCCC=O + O: imine formation with methylamine, -11.5, -6.0
O=CCCCCCC=O + CO = COC(O)CCCCCC=O: addition of methanol to the carbonyl group, -44.8, 5.0
O=CCCCCCC=O + C = C=O + CCCCCCC=O: exchange of groups with methane, 49.8, 44.5
O=CCCCCCC=O + ClCl = O=CCCCCC(Cl)C=O + Cl: chlorination of a saturated carbon, -116.7, -118.4
O=CCCCCCC=O + C#N = N#CC(O)CCCCCC=O: addition of hydrogen cyanide to the carbonyl group, -56.9, -9.3
O=CCCCCCC=O + C = CCC=O + CCCCC=O: exchange of groups with methane, 11.8, 0.2
O=CCCCCCC=O + ClCl = O=CCCCC(Cl)CC=O + Cl: chlorination of a saturated carbon, -125.8, -124.4